**Bond dissociation enthalpies (calculated, isolated molecules, 298.15 K, some bonds left out, from a machine-learned potential, ±0.5 kcal/mol)**

**CNc1nnc(Sc2cnc(CCO)s2)s1**

{"bond": "C-N", "radicals_formed": "methyl radical ([CH3]) + [NH]c1nnc(Sc2cnc(CCO)s2)s1", "bond_dissociation_enthalpy_kcal_per_mol": 71.1}
{"bond": "C-N", "radicals_formed": "C[NH] + OCCc1ncc(Sc2nn[c]s2)s1", "bond_dissociation_enthalpy_kcal_per_mol": 104.6}
{"bond": "C-S", "radicals_formed": "CNc1nn[c]s1 + OCCc1ncc([S])s1", "bond_dissociation_enthalpy_kcal_per_mol": 74.7}
{"bond": "C-S", "radicals_formed": "CNc1nnc([S])s1 + OCCc1nc[c]s1", "bond_dissociation_enthalpy_kcal_per_mol": 80.4}
{"bond": "C-C", "radicals_formed": "CNc1nnc(Sc2cn[c]s2)s1 + [CH2]CO", "bond_dissociation_enthalpy_kcal_per_mol": 105.4}
{"bond": "C-C", "radicals_formed": "[CH2]c1ncc(Sc2nnc(NC)s2)s1 + [CH2]O", "bond_dissociation_enthalpy_kcal_per_mol": 75.3}
{"bond": "C-O", "radicals_formed": "[CH2]Cc1ncc(Sc2nnc(NC)s2)s1 + hydroxyl radical ([OH])", "bond_dissociation_enthalpy_kcal_per_mol": 95.7}
{"bond": "C-H", "radicals_formed": "[CH2]Nc1nnc(Sc2cnc(CCO)s2)s1 + hydrogen atom ([H])", "bond_dissociation_enthalpy_kcal_per_mol": 92.4}
{"bond": "N-H", "radicals_formed": "C[N]c1nnc(Sc2cnc(CCO)s2)s1 + hydrogen atom ([H])", "bond_dissociation_enthalpy_kcal_per_mol": 86.5}
{"bond": "C-H", "radicals_formed": "CNc1nnc(Sc2[c]nc(CCO)s2)s1 + hydrogen atom ([H])", "bond_dissociation_enthalpy_kcal_per_mol": 114.5}
{"bond": "C-H", "radicals_formed": "CNc1nnc(Sc2cnc([CH]CO)s2)s1 + hydrogen atom ([H])", "bond_dissociation_enthalpy_kcal_per_mol": 87.8}
{"bond": "C-H", "radicals_formed": "CNc1nnc(Sc2cnc(C[CH]O)s2)s1 + hydrogen atom ([H])", "bond_dissociation_enthalpy_kcal_per_mol": 94.2}
{"bond": "O-H", "radicals_formed": "CNc1nnc(Sc2cnc(CC[O])s2)s1 + hydrogen atom ([H])", "bond_dissociation_enthalpy_kcal_per_mol": 107.4}

**C#CCCC(=S)c1ccc(Cl)cc1**

{"bond": "C-C", "radicals_formed": "[C]#C + [CH2]CC(=S)c1ccc(Cl)cc1", "bond_dissociation_enthalpy_kcal_per_mol": 124.9}
{"bond": "C-C", "radicals_formed": "C#C[CH2] + [CH2]C(=S)c1ccc(Cl)cc1", "bond_dissociation_enthalpy_kcal_per_mol": 60.9}
{"bond": "C-C", "radicals_formed": "C#CC[CH2] + S=[C]c1ccc(Cl)cc1", "bond_dissociation_enthalpy_kcal_per_mol": 82.9}
{"bond": "C-C", "radicals_formed": "C#CCC[C]=S + Clc1cc[c]cc1", "bond_dissociation_enthalpy_kcal_per_mol": 99.7}
{"bond": "C-Cl", "radicals_formed": "C#CCCC(=S)c1cc[c]cc1 + chlorine atom ([Cl])", "bond_dissociation_enthalpy_kcal_per_mol": 97.1}
{"bond": "C-H", "radicals_formed": "[C]#CCCC(=S)c1ccc(Cl)cc1 + hydrogen atom ([H])", "bond_dissociation_enthalpy_kcal_per_mol": 133.4}
{"bond": "C-H", "radicals_formed": "C#C[CH]CC(=S)c1ccc(Cl)cc1 + hydrogen atom ([H])", "bond_dissociation_enthalpy_kcal_per_mol": 88.3}
{"bond": "C-H", "radicals_formed": "C#CC[CH]C(=S)c1ccc(Cl)cc1 + hydrogen atom ([H])", "bond_dissociation_enthalpy_kcal_per_mol": 82.6}
{"bond": "C-H", "radicals_formed": "C#CCCC(=S)c1[c]cc(Cl)cc1 + hydrogen atom ([H])", "bond_dissociation_enthalpy_kcal_per_mol": 111.3}
{"bond": "C-H", "radicals_formed": "C#CCCC(=S)c1c[c]c(Cl)cc1 + hydrogen atom ([H])", "bond_dissociation_enthalpy_kcal_per_mol": 114.5}

**CN(CCc1ccccc1)C(=O)CS(C)(=O)=O**

{"bond": "C-N", "radicals_formed": "methyl radical ([CH3]) + CS(=O)(=O)CC(=O)[N]CCc1ccccc1", "bond_dissociation_enthalpy_kcal_per_mol": 92.0}
{"bond": "C-N", "radicals_formed": "C[N]C(=O)CS(C)(=O)=O + [CH2]Cc1ccccc1", "bond_dissociation_enthalpy_kcal_per_mol": 94.0}
{"bond": "C-C", "radicals_formed": "[CH2]N(C)C(=O)CS(C)(=O)=O + benzyl radical ([CH2]c1ccccc1)", "bond_dissociation_enthalpy_kcal_per_mol": 73.3}
{"bond": "C-C", "radicals_formed": "[CH2]CN(C)C(=O)CS(C)(=O)=O + phenyl radical ([c]1ccccc1)", "bond_dissociation_enthalpy_kcal_per_mol": 105.5}
{"bond": "C-N", "radicals_formed": "C[N]CCc1ccccc1 + CS(=O)(=O)C[C]=O", "bond_dissociation_enthalpy_kcal_per_mol": 97.7}
{"bond": "C-C", "radicals_formed": "CN([C]=O)CCc1ccccc1 + [CH2]S(C)(=O)=O", "bond_dissociation_enthalpy_kcal_per_mol": 90.0}
{"bond": "C-S", "radicals_formed": "[CH2]C(=O)N(C)CCc1ccccc1 + C[S](=O)=O", "bond_dissociation_enthalpy_kcal_per_mol": 70.3}
{"bond": "C-S", "radicals_formed": "CN(CCc1ccccc1)C(=O)C[S](=O)=O + methyl radical ([CH3])", "bond_dissociation_enthalpy_kcal_per_mol": 74.3}
{"bond": "C-H", "radicals_formed": "[CH2]N(CCc1ccccc1)C(=O)CS(C)(=O)=O + hydrogen atom ([H])", "bond_dissociation_enthalpy_kcal_per_mol": 93.1}
{"bond": "C-H", "radicals_formed": "CN([CH]Cc1ccccc1)C(=O)CS(C)(=O)=O + hydrogen atom ([H])", "bond_dissociation_enthalpy_kcal_per_mol": 95.5}
{"bond": "C-H", "radicals_formed": "CN(C[CH]c1ccccc1)C(=O)CS(C)(=O)=O + hydrogen atom ([H])", "bond_dissociation_enthalpy_kcal_per_mol": 90.5}
{"bond": "C-H", "radicals_formed": "CN(CCc1[c]cccc1)C(=O)CS(C)(=O)=O + hydrogen atom ([H])", "bond_dissociation_enthalpy_kcal_per_mol": 112.8}
{"bond": "C-H", "radicals_formed": "CN(CCc1c[c]ccc1)C(=O)CS(C)(=O)=O + hydrogen atom ([H])", "bond_dissociation_enthalpy_kcal_per_mol": 112.9}
{"bond": "C-H", "radicals_formed": "CN(CCc1cc[c]cc1)C(=O)CS(C)(=O)=O + hydrogen atom ([H])", "bond_dissociation_enthalpy_kcal_per_mol": 113.1}
{"bond": "C-H", "radicals_formed": "CN(CCc1ccccc1)C(=O)[CH]S(C)(=O)=O + hydrogen atom ([H])", "bond_dissociation_enthalpy_kcal_per_mol": 101.1}
{"bond": "C-H", "radicals_formed": "[CH2]S(=O)(=O)CC(=O)N(C)CCc1ccccc1 + hydrogen atom ([H])", "bond_dissociation_enthalpy_kcal_per_mol": 104.4}

**COCCOC(=O)C=CCO**

{"bond": "C-O", "radicals_formed": "methyl radical ([CH3]) + [O]CCOC(=O)C=CCO", "bond_dissociation_enthalpy_kcal_per_mol": 84.0}
{"bond": "C-O", "radicals_formed": "methoxy radical (C[O]) + [CH2]COC(=O)C=CCO", "bond_dissociation_enthalpy_kcal_per_mol": 85.9}
{"bond": "C-C", "radicals_formed": "[CH2]OC + [CH2]OC(=O)C=CCO", "bond_dissociation_enthalpy_kcal_per_mol": 85.3}
{"bond": "C-O", "radicals_formed": "[CH2]COC + [O]C(=O)C=CCO", "bond_dissociation_enthalpy_kcal_per_mol": 89.3}
{"bond": "C-O", "radicals_formed": "COCC[O] + O=[C]C=CCO", "bond_dissociation_enthalpy_kcal_per_mol": 99.4}
{"bond": "C-C", "radicals_formed": "COCCO[C]=O + [CH]=CCO", "bond_dissociation_enthalpy_kcal_per_mol": 105.8}
{"bond": "C-C", "radicals_formed": "[CH]=CC(=O)OCCOC + [CH2]O", "bond_dissociation_enthalpy_kcal_per_mol": 100.0}
{"bond": "C-O", "radicals_formed": "[CH2]C=CC(=O)OCCOC + hydroxyl radical ([OH])", "bond_dissociation_enthalpy_kcal_per_mol": 77.3}
{"bond": "C-H", "radicals_formed": "[CH2]OCCOC(=O)C=CCO + hydrogen atom ([H])", "bond_dissociation_enthalpy_kcal_per_mol": 96.4}
{"bond": "C-H", "radicals_formed": "CO[CH]COC(=O)C=CCO + hydrogen atom ([H])", "bond_dissociation_enthalpy_kcal_per_mol": 93.8}
{"bond": "C-H", "radicals_formed": "COC[CH]OC(=O)C=CCO + hydrogen atom ([H])", "bond_dissociation_enthalpy_kcal_per_mol": 98.2}
{"bond": "C-H", "radicals_formed": "COCCOC(=O)[C]=CCO + hydrogen atom ([H])", "bond_dissociation_enthalpy_kcal_per_mol": 109.5}
{"bond": "C-H", "radicals_formed": "COCCOC(=O)C=[C]CO + hydrogen atom ([H])", "bond_dissociation_enthalpy_kcal_per_mol": 106.5}
{"bond": "C-H", "radicals_formed": "COCCOC(=O)C=C[CH]O + hydrogen atom ([H])", "bond_dissociation_enthalpy_kcal_per_mol": 74.4}
{"bond": "O-H", "radicals_formed": "COCCOC(=O)C=CC[O] + hydrogen atom ([H])", "bond_dissociation_enthalpy_kcal_per_mol": 105.6}

**CSCCCCN=[N+]=[N-]**

{"bond": "C-S", "radicals_formed": "methyl radical ([CH3]) + [N-]=[N+]=NCCCC[S]", "bond_dissociation_enthalpy_kcal_per_mol": 73.5}
{"bond": "C-S", "radicals_formed": "C[S] + [CH2]CCCN=[N+]=[N-]", "bond_dissociation_enthalpy_kcal_per_mol": 73.2}
{"bond": "C-C", "radicals_formed": "[CH2]SC + [CH2]CCN=[N+]=[N-]", "bond_dissociation_enthalpy_kcal_per_mol": 82.3}
{"bond": "C-C", "radicals_formed": "[CH2]CSC + [CH2]CN=[N+]=[N-]", "bond_dissociation_enthalpy_kcal_per_mol": 89.7}
{"bond": "C-C", "radicals_formed": "[CH2]CCSC + [CH2]N=[N+]=[N-]", "bond_dissociation_enthalpy_kcal_per_mol": 81.9}
{"bond": "C-N", "radicals_formed": "[CH2]CCCSC + [N]=[N+]=[N-]", "bond_dissociation_enthalpy_kcal_per_mol": 73.0}
{"bond": "C-H", "radicals_formed": "[CH2]SCCCCN=[N+]=[N-] + hydrogen atom ([H])", "bond_dissociation_enthalpy_kcal_per_mol": 93.7}
{"bond": "C-H", "radicals_formed": "CS[CH]CCCN=[N+]=[N-] + hydrogen atom ([H])", "bond_dissociation_enthalpy_kcal_per_mol": 93.3}
{"bond": "C-H", "radicals_formed": "CSC[CH]CCN=[N+]=[N-] + hydrogen atom ([H])", "bond_dissociation_enthalpy_kcal_per_mol": 98.1}
{"bond": "C-H", "radicals_formed": "CSCC[CH]CN=[N+]=[N-] + hydrogen atom ([H])", "bond_dissociation_enthalpy_kcal_per_mol": 99.3}
{"bond": "C-H", "radicals_formed": "CSCCC[CH]N=[N+]=[N-] + hydrogen atom ([H])", "bond_dissociation_enthalpy_kcal_per_mol": 91.0}

**C#CC=Cc1nncs1**

{"bond": "C-C", "radicals_formed": "[C]#C + [CH]=Cc1nncs1", "bond_dissociation_enthalpy_kcal_per_mol": 139.3}
{"bond": "C-C", "radicals_formed": "[CH]=CC#C + [c]1nncs1", "bond_dissociation_enthalpy_kcal_per_mol": 122.7}
{"bond": "C-H", "radicals_formed": "C#C[C]=Cc1nncs1 + hydrogen atom ([H])", "bond_dissociation_enthalpy_kcal_per_mol": 102.4}
{"bond": "C-H", "radicals_formed": "C#CC=[C]c1nncs1 + hydrogen atom ([H])", "bond_dissociation_enthalpy_kcal_per_mol": 110.6}
{"bond": "C-H", "radicals_formed": "C#CC=Cc1nn[c]s1 + hydrogen atom ([H])", "bond_dissociation_enthalpy_kcal_per_mol": 113.6}

**NC(=O)CC(O)=CC1CO1**

{"bond": "C-N", "radicals_formed": "amino radical ([NH2]) + O=[C]CC(O)=CC1CO1", "bond_dissociation_enthalpy_kcal_per_mol": 101.2}
{"bond": "C-C", "radicals_formed": "N[C]=O + [CH2]C(O)=CC1CO1", "bond_dissociation_enthalpy_kcal_per_mol": 75.9}
{"bond": "C-C", "radicals_formed": "[CH2]C(N)=O + O[C]=CC1CO1", "bond_dissociation_enthalpy_kcal_per_mol": 102.0}
{"bond": "C-O", "radicals_formed": "NC(=O)C[C]=CC1CO1 + hydroxyl radical ([OH])", "bond_dissociation_enthalpy_kcal_per_mol": 113.9}
{"bond": "C-C", "radicals_formed": "[CH]=C(O)CC(N)=O + [CH]1CO1", "bond_dissociation_enthalpy_kcal_per_mol": 113.6}
{"bond": "N-H", "radicals_formed": "[NH]C(=O)CC(O)=CC1CO1 + hydrogen atom ([H])", "bond_dissociation_enthalpy_kcal_per_mol": 114.1}
{"bond": "C-H", "radicals_formed": "NC(=O)[CH]C(O)=CC1CO1 + hydrogen atom ([H])", "bond_dissociation_enthalpy_kcal_per_mol": 79.9}
{"bond": "O-H", "radicals_formed": "NC(=O)CC([O])=CC1CO1 + hydrogen atom ([H])", "bond_dissociation_enthalpy_kcal_per_mol": 84.8}
{"bond": "C-H", "radicals_formed": "NC(=O)CC(O)=[C]C1CO1 + hydrogen atom ([H])", "bond_dissociation_enthalpy_kcal_per_mol": 113.4}
{"bond": "C-H", "radicals_formed": "NC(=O)CC(O)=C[C]1CO1 + hydrogen atom ([H])", "bond_dissociation_enthalpy_kcal_per_mol": 95.4}
{"bond": "C-H", "radicals_formed": "NC(=O)CC(O)=CC1[CH]O1 + hydrogen atom ([H])", "bond_dissociation_enthalpy_kcal_per_mol": 105.2}

**BrCCc1ccccc1**

{"bond": "C-Br", "radicals_formed": "bromine atom ([Br]) + [CH2]Cc1ccccc1", "bond_dissociation_enthalpy_kcal_per_mol": 71.8}
{"bond": "C-C", "radicals_formed": "[CH2]Br + benzyl radical ([CH2]c1ccccc1)", "bond_dissociation_enthalpy_kcal_per_mol": 78.0}
{"bond": "C-C", "radicals_formed": "[CH2]CBr + phenyl radical ([c]1ccccc1)", "bond_dissociation_enthalpy_kcal_per_mol": 100.8}
{"bond": "C-H", "radicals_formed": "Br[CH]Cc1ccccc1 + hydrogen atom ([H])", "bond_dissociation_enthalpy_kcal_per_mol": 99.2}
{"bond": "C-H", "radicals_formed": "BrC[CH]c1ccccc1 + hydrogen atom ([H])", "bond_dissociation_enthalpy_kcal_per_mol": 86.9}
{"bond": "C-H", "radicals_formed": "BrCCc1[c]cccc1 + hydrogen atom ([H])", "bond_dissociation_enthalpy_kcal_per_mol": 112.7}
{"bond": "C-H", "radicals_formed": "BrCCc1c[c]ccc1 + hydrogen atom ([H])", "bond_dissociation_enthalpy_kcal_per_mol": 112.7}
{"bond": "C-H", "radicals_formed": "BrCCc1cc[c]cc1 + hydrogen atom ([H])", "bond_dissociation_enthalpy_kcal_per_mol": 113.0}